Conformers of COc1ccc(CC(=O)OCSC)cc1 (calculated, isolated molecules, atoms numbered as in the SMILES, hydrogens last, ±0.1 kcal/mol)

conformer	shape	ΔE (kcal/mol)
1	C1-O2-C3-C4 0°; C5-C6-C7-C8 90°; C6-C7-C8-O9 92°; C7-C8-O10-C11 166°; C8-O10-C11-S12 -104°	0.00
2	C1-O2-C3-C4 1°; C5-C6-C7-C8 -92°; C6-C7-C8-O9 93°; C7-C8-O10-C11 167°; C8-O10-C11-S12 -104°	0.04
3	C1-O2-C3-C4 -180°; C5-C6-C7-C8 95°; C6-C7-C8-O9 102°; C7-C8-O10-C11 172°; C8-O10-C11-S12 -167°	1.25
4	C1-O2-C3-C4 1°; C5-C6-C7-C8 -83°; C6-C7-C8-O9 97°; C7-C8-O10-C11 174°; C8-O10-C11-S12 -177°	1.43
5	C1-O2-C3-C4 0°; C5-C6-C7-C8 93°; C6-C7-C8-O9 95°; C7-C8-O10-C11 175°; C8-O10-C11-S12 -173°	2.01